# Computed bond strengths (isolated molecules, 298.15 K, machine-learned potential, ±2 kJ/mol)

## CC(C)c1ncc(S)cn1

{"bond": "C-C", "radicals_formed": "methyl radical ([CH3]) + C[CH]c1ncc(S)cn1", "bond_dissociation_enthalpy_kj_per_mol": 321.7}
{"bond": "C-C", "radicals_formed": "isopropyl radical (C[CH]C) + Sc1cn[c]nc1", "bond_dissociation_enthalpy_kj_per_mol": 423.3}
{"bond": "C-S", "radicals_formed": "CC(C)c1nc[c]cn1 + sulfanyl radical ([SH])", "bond_dissociation_enthalpy_kj_per_mol": 369.8}
{"bond": "C-H", "radicals_formed": "[CH2]C(C)c1ncc(S)cn1 + hydrogen atom ([H])", "bond_dissociation_enthalpy_kj_per_mol": 428.4}
{"bond": "C-H", "radicals_formed": "C[C](C)c1ncc(S)cn1 + hydrogen atom ([H])", "bond_dissociation_enthalpy_kj_per_mol": 355.3}
{"bond": "C-H", "radicals_formed": "CC(C)c1n[c]c(S)cn1 + hydrogen atom ([H])", "bond_dissociation_enthalpy_kj_per_mol": 442.0}
{"bond": "S-H", "radicals_formed": "CC(C)c1ncc([S])cn1 + hydrogen atom ([H])", "bond_dissociation_enthalpy_kj_per_mol": 334.7}

## CC(=O)NC1COC(C#N)C1

{"bond": "C-C", "radicals_formed": "methyl radical ([CH3]) + N#CC1CC(N[C]=O)CO1", "bond_dissociation_enthalpy_kj_per_mol": 375.1}
{"bond": "C-N", "radicals_formed": "acetyl radical (C[C]=O) + N#CC1CC([NH])CO1", "bond_dissociation_enthalpy_kj_per_mol": 411.1}
{"bond": "C-N", "radicals_formed": "CC([NH])=O + N#CC1C[CH]CO1", "bond_dissociation_enthalpy_kj_per_mol": 397.7}
{"bond": "C-C", "radicals_formed": "CC(=O)NC1C[CH]OC1 + [C]#N", "bond_dissociation_enthalpy_kj_per_mol": 472.6}
{"bond": "C-H", "radicals_formed": "[CH2]C(=O)NC1COC(C#N)C1 + hydrogen atom ([H])", "bond_dissociation_enthalpy_kj_per_mol": 412.4}
{"bond": "N-H", "radicals_formed": "CC(=O)[N]C1COC(C#N)C1 + hydrogen atom ([H])", "bond_dissociation_enthalpy_kj_per_mol": 455.7}
{"bond": "C-H", "radicals_formed": "CC(=O)N[C]1COC(C#N)C1 + hydrogen atom ([H])", "bond_dissociation_enthalpy_kj_per_mol": 397.7}
{"bond": "C-H", "radicals_formed": "CC(=O)NC1[CH]OC(C#N)C1 + hydrogen atom ([H])", "bond_dissociation_enthalpy_kj_per_mol": 397.9}
{"bond": "C-H", "radicals_formed": "CC(=O)NC1CO[C](C#N)C1 + hydrogen atom ([H])", "bond_dissociation_enthalpy_kj_per_mol": 359.6}
{"bond": "C-H", "radicals_formed": "CC(=O)NC1[CH]C(C#N)OC1 + hydrogen atom ([H])", "bond_dissociation_enthalpy_kj_per_mol": 426.6}

## Cc1cc(C(=O)O)ns1

{"bond": "C-C", "radicals_formed": "methyl radical ([CH3]) + O=C(O)c1c[c]sn1", "bond_dissociation_enthalpy_kj_per_mol": 457.4}
{"bond": "C-C", "radicals_formed": "Cc1c[c]ns1 + O=[C]O", "bond_dissociation_enthalpy_kj_per_mol": 433.8}
{"bond": "C-O", "radicals_formed": "Cc1cc([C]=O)ns1 + hydroxyl radical ([OH])", "bond_dissociation_enthalpy_kj_per_mol": 464.5}
{"bond": "C-H", "radicals_formed": "[CH2]c1cc(C(=O)O)ns1 + hydrogen atom ([H])", "bond_dissociation_enthalpy_kj_per_mol": 375.1}
{"bond": "C-H", "radicals_formed": "Cc1[c]c(C(=O)O)ns1 + hydrogen atom ([H])", "bond_dissociation_enthalpy_kj_per_mol": 495.5}
{"bond": "O-H", "radicals_formed": "Cc1cc(C([O])=O)ns1 + hydrogen atom ([H])", "bond_dissociation_enthalpy_kj_per_mol": 467.6}

## C1CC(C2CSCS2)C1

{"bond": "C-C", "radicals_formed": "[CH]1CCC1 + [CH]1CSCS1", "bond_dissociation_enthalpy_kj_per_mol": 348.9}
{"bond": "C-H", "radicals_formed": "[CH]1CC(C2CSCS2)C1 + hydrogen atom ([H])", "bond_dissociation_enthalpy_kj_per_mol": 418.8}
{"bond": "C-H", "radicals_formed": "[CH]1CCC1C1CSCS1 + hydrogen atom ([H])", "bond_dissociation_enthalpy_kj_per_mol": 420.2}
{"bond": "C-H", "radicals_formed": "C1C[C](C2CSCS2)C1 + hydrogen atom ([H])", "bond_dissociation_enthalpy_kj_per_mol": 408.3}
{"bond": "C-H", "radicals_formed": "C1CC([C]2CSCS2)C1 + hydrogen atom ([H])", "bond_dissociation_enthalpy_kj_per_mol": 381.2}
{"bond": "C-H", "radicals_formed": "[CH]1SCSC1C1CCC1 + hydrogen atom ([H])", "bond_dissociation_enthalpy_kj_per_mol": 383.3}
{"bond": "C-H", "radicals_formed": "[CH]1SCC(C2CCC2)S1 + hydrogen atom ([H])", "bond_dissociation_enthalpy_kj_per_mol": 361.9}

## C=Cc1ccnc(SC)n1

{"bond": "C-C", "radicals_formed": "vinyl radical ([CH]=C) + CSc1n[c]ccn1", "bond_dissociation_enthalpy_kj_per_mol": 470.5}
{"bond": "C-S", "radicals_formed": "C=Cc1ccn[c]n1 + C[S]", "bond_dissociation_enthalpy_kj_per_mol": 361.5}
{"bond": "C-S", "radicals_formed": "C=Cc1ccnc([S])n1 + methyl radical ([CH3])", "bond_dissociation_enthalpy_kj_per_mol": 322.5}
{"bond": "C-H", "radicals_formed": "[CH]=Cc1ccnc(SC)n1 + hydrogen atom ([H])", "bond_dissociation_enthalpy_kj_per_mol": 467.2}
{"bond": "C-H", "radicals_formed": "C=[C]c1ccnc(SC)n1 + hydrogen atom ([H])", "bond_dissociation_enthalpy_kj_per_mol": 465.2}
{"bond": "C-H", "radicals_formed": "C=Cc1[c]cnc(SC)n1 + hydrogen atom ([H])", "bond_dissociation_enthalpy_kj_per_mol": 481.1}
{"bond": "C-H", "radicals_formed": "C=Cc1c[c]nc(SC)n1 + hydrogen atom ([H])", "bond_dissociation_enthalpy_kj_per_mol": 446.3}
{"bond": "C-H", "radicals_formed": "[CH2]Sc1nccc(C=C)n1 + hydrogen atom ([H])", "bond_dissociation_enthalpy_kj_per_mol": 397.1}

## C#CCC1C(=O)OCC1N(C)C

{"bond": "C-C", "radicals_formed": "[C]#C + [CH2]C1C(=O)OCC1N(C)C", "bond_dissociation_enthalpy_kj_per_mol": 525.7}
{"bond": "C-C", "radicals_formed": "C#C[CH2] + CN(C)C1[CH]C(=O)OC1", "bond_dissociation_enthalpy_kj_per_mol": 311.9}
{"bond": "C-N", "radicals_formed": "C#CCC1[CH]COC1=O + C[N]C", "bond_dissociation_enthalpy_kj_per_mol": 327.7}
{"bond": "C-N", "radicals_formed": "C#CCC1C(=O)OCC1[N]C + methyl radical ([CH3])", "bond_dissociation_enthalpy_kj_per_mol": 326.1}
{"bond": "C-H", "radicals_formed": "[C]#CCC1C(=O)OCC1N(C)C + hydrogen atom ([H])", "bond_dissociation_enthalpy_kj_per_mol": 557.2}
{"bond": "C-H", "radicals_formed": "C#C[CH]C1C(=O)OCC1N(C)C + hydrogen atom ([H])", "bond_dissociation_enthalpy_kj_per_mol": 375.2}
{"bond": "C-H", "radicals_formed": "C#CC[C]1C(=O)OCC1N(C)C + hydrogen atom ([H])", "bond_dissociation_enthalpy_kj_per_mol": 388.4}
{"bond": "C-H", "radicals_formed": "C#CCC1C(=O)O[CH]C1N(C)C + hydrogen atom ([H])", "bond_dissociation_enthalpy_kj_per_mol": 408.1}
{"bond": "C-H", "radicals_formed": "C#CCC1[C](N(C)C)COC1=O + hydrogen atom ([H])", "bond_dissociation_enthalpy_kj_per_mol": 382.2}
{"bond": "C-H", "radicals_formed": "C#CCC1C(=O)OCC1N([CH2])C + hydrogen atom ([H])", "bond_dissociation_enthalpy_kj_per_mol": 387.6}